Calculated enthalpies of isomers (gas phase, 298.15 K):

C8H9NO3 (±0.9 kJ/mol)

| isomer | ΔH relative to the lowest isomer listed (kJ/mol) |
| --- | --- |
| C#CC[C@@H]1COC(=O)[C@H]1C(N)=O | 0 |
| C#CC[C@@H]1COC(=O)[C@@H]1C(N)=O | 7 |

C15H16N4O3 (±4 kJ/mol)

| isomer | ΔH relative to the lowest isomer listed (kJ/mol) |
| --- | --- |
| COC(=O)c1ncc(N(C)C)cc1NC(=O)c1ccccn1 | 0 |
| NCCOC(=O)[C@@H]1C[C@H]1C(=O)Nc1cnc2ccccc2n1 | 14 |
| CC(C)[C@@H]1CO[C@@H](OC(=O)c2ccnnc2)c2nccnc21 | 150 |
| O=C(Oc1ccccc1NO)c1cnc2c(n1)CCCCN2 | 164 |
| C#Cc1ccc(Oc2nnc(C(C)=O)[nH]2)c(CNCCO)c1 | 264 |
| CN(C)c1occc1[C@@](C)(c1cc2ncccc2[nH]1)[N+](=O)[O-] | 360 |

C19H22N2O3 (±4 kJ/mol)

| isomer | ΔH relative to the lowest isomer listed (kJ/mol) |
| --- | --- |
| CNc1c(O)ccc(C(=O)O[C@@H]2CCc3ccccc3C2)c1NC | 0 |
| Cc1cc(NC(=O)N[C@@]23CC[C@@H]2CCO3)c2c(O)ccc(C)c2c1 | 2 |

C10H12FN (±0.9 kJ/mol)

| isomer | ΔH relative to the lowest isomer listed (kJ/mol) |
| --- | --- |
| NCc1cccc(/C=C/CF)c1 | 0 |
| NCc1cccc(/C=C\CF)c1 | 8 |

C7H12O3 (±0.8 kJ/mol)

| isomer | ΔH relative to the lowest isomer listed (kJ/mol) |
| --- | --- |
| COC/C=C/CC(=O)OC | 0 |
| COC/C=C\CC(=O)OC | 7 |

C4H2Cl2O (±1.4 kJ/mol)

| isomer | ΔH relative to the lowest isomer listed (kJ/mol) |
| --- | --- |
| Clc1ccc(Cl)o1 | 0 |
| Clc1cocc1Cl | 5 |